Vibrations (computed, gas phase, harmonic):

**COC(=O)[C@@H]1OCCC[C@@H]1Cl, C7H11ClO3**

Harmonic vibrations (cm^-1): 39, 86, 119, 154, 159, 187, 201, 280, 320, 338, 371, 456, 494, 528, 587, 677, 741, 800, 867, 876, 910, 933, 956, 999, 1064, 1077, 1092, 1130, 1161, 1185, 1220, 1222, 1254, 1274, 1298, 1322, 1337, 1345, 1373, 1393, 1400, 1417, 1482, 1482, 1489, 1497, 1506, 1510, 1788, 2962, 2980, 3027, 3059, 3068, 3105, 3111, 3122, 3127, 3151, 3187
Zero-point energy: 113.4 kcal/mol
Entropy at 298.15 K (vibrations below 60 cm^-1 counted as 60): 430.4 J/(mol K)
Rotational constants (GHz): 1.555, 0.721, 0.612

**COC(=O)[C@@H]1OCCC[C@@H]1NC(=O)N[C@@H]1CCC[C@@H]1C(C)(C)C, C17H30N2O4**

Harmonic vibrations (cm^-1): 11, 35, 43, 50, 62, 67, 78, 88, 97, 122, 135, 159, 164, 169, 212, 225, 229, 235, 257, 266, 276, 286, 305, 319, 325, 337, 341, 360, 370, 390, 409, 423, 455, 506, 507, 526, 549, 605, 622, 682, 697, 719, 757, 774, 775, 801, 823, 864, 873, 878, 888, 908, 911, 920, 949, 952, 959, 964, 965, 1003, 1007, 1019, 1030, 1041, 1043, 1053, 1061, 1072, 1088, 1094, 1125, 1142, 1150, 1171, 1186, 1196, 1213, 1218, 1224, 1236, 1241, 1248, 1251, 1255, 1258, 1288, 1295, 1301, 1309, 1316, 1328, 1341, 1343, 1349, 1359, 1369, 1385, 1392, 1398, 1399, 1406, 1408, 1420, 1431, 1478, 1485, 1487, 1491, 1492, 1494, 1495, 1496, 1502, 1510, 1512, 1513, 1515, 1520, 1525, 1529, 1566, 1743, 1805, 2989, 2995, 3017, 3019, 3022, 3031, 3036, 3043, 3046, 3052, 3063, 3064, 3090, 3090, 3091, 3094, 3098, 3103, 3103, 3110, 3114, 3116, 3120, 3120, 3129, 3137, 3151, 3180, 3567, 3645
Zero-point energy: 294.1 kcal/mol
Entropy at 298.15 K (vibrations below 60 cm^-1 counted as 60): 687.1 J/(mol K)
Rotational constants (GHz): 0.397, 0.170, 0.154